Electron affinities of radicals (computed, isolated molecules, 298.15 K, machine-learned potential, ±0.5 kcal/mol)

| radical | anion | electron affinity (kcal/mol) |
| --- | --- | --- |
| O=C(O)[C]1CCCN1 | O=C(O)[C-]1CCCN1 | 20.3 |
| O=C(O)[C]1CCC(F)N1 | O=C(O)[C-]1CCC(F)N1 | 25.2 |
| O=C(F)C1CCC[N]C1 | O=C(F)C1CCC[N-]C1 | 31.9 |
| O=C(CO)[C]1CNCN1 | O=C(CO)[C-]1CNCN1 | 33.6 |
| O=C(CO)C1C[N]CN1 | O=C(CO)C1C[N-]CN1 | 35.4 |
| O=C(CO)C1CNC[N]1 | O=C(CO)C1CNC[N-]1 | 40.9 |
| O=C([CH]O)C1CNCN1 | O=C([CH-]O)C1CNCN1 | 42.6 |
| O=C(F)[C]1CCCNC1 | O=C(F)[C-]1CCCNC1 | 47.2 |
| [O]CC(=O)C1CNCN1 | O=C(C[O-])C1CNCN1 | 61.3 |
| O=C(O)C1CCC(F)[N]1 | O=C(O)C1CCC(F)[N-]1 | 64.7 |
| O=C([CH]F)n1cnnn1 | O=C([CH-]F)n1cnnn1 | 67.9 |
| [O]C(=O)C12CCCC1C2 | O=C([O-])C12CCCC1C2 | 77.7 |
| [O]C(=O)C1CCC1Cl | O=C([O-])C1CCC1Cl | 85.0 |
| [O]C(=O)C1CCC(F)N1 | O=C([O-])C1CCC(F)N1 | 88.9 |